Computed proton affinities (gas phase, 298.15 K, ±0.5 kcal/mol)

**NCc1ccc(CO)cn1**

| ion formed | atom | proton affinity (kcal/mol) |
| --- | --- | --- |
| NCc1ccc(CO)c[nH+]1 | N | 237.5 |
| [NH3+]Cc1ccc(CO)cn1 | N | 229.9 |
| NCc1ccc(C[OH2+])cn1 | O | 189.6 |

**CN=C(CC1CC1)OC**

| ion formed | atom | proton affinity (kcal/mol) |
| --- | --- | --- |
| C[NH+]=C(CC1CC1)OC | N | 235.2 |
| CN=C(CC1CC1)[OH+]C | O | 190.8 |

**Sc1cocc1Cl**

| ion formed | atom | proton affinity (kcal/mol) |
| --- | --- | --- |
| [SH2+]c1cocc1Cl | S | 183.2 |

**C#CC1CCN(N)CC1**

| ion formed | atom | proton affinity (kcal/mol) |
| --- | --- | --- |
| C#CC1CC[NH+](N)CC1 | N | 225.9 |
| C#CC1CCN([NH3+])CC1 | N | 216.9 |